# Deprotonation enthalpies, computed (gas phase, 298.15 K, from a machine-learned potential, ±2 kJ/mol)

## NCCCCCCCl

ion formed	atom	deprotonation enthalpy (kJ/mol)
[NH-]CCCCCCCl	N	1624

## 3-carboxypyridine (O=C(O)c1cccnc1)

ion formed	atom	deprotonation enthalpy (kJ/mol)
O=C([O-])c1cccnc1	O	1404